**Enthalpies of isomers (computed, gas phase, 298.15 K)**

C16H23N3O2S (±1.3 kJ/mol):

| isomer | enthalpy above the lowest of these (kJ/mol) |
| --- | --- |
| Oc1cccc(CN[C@H]2O[C@@H]3C[C@H]4CCN[C@H]4N[C@H]3CS2)c1 | 0.0 |
| Oc1cccc(CN[C@H]2O[C@H]3C[C@H]4CCN[C@H]4N[C@@H]3CS2)c1 | 0.2 |
| Oc1cccc(CN[C@H]2O[C@H]3C[C@H]4CCN[C@@H]4N[C@H]3CS2)c1 | 10.9 |
| Oc1cccc(CN[C@H]2O[C@H]3C[C@@H]4CCN[C@H]4N[C@@H]3CS2)c1 | 30.9 |

C4H8O2Si (±0.7 kJ/mol):

| isomer | enthalpy above the lowest of these (kJ/mol) |
| --- | --- |
| C/C([SiH3])=C/C(=O)O | 0.0 |
| C/C([SiH3])=C\C(=O)O | 12.1 |

C12H16O2 (±1 kJ/mol):

| isomer | enthalpy above the lowest of these (kJ/mol) |
| --- | --- |
| CC(C)(C)[C@H](C=O)/C=C/c1ccco1 | 0.0 |
| CC(C)(C)[C@H](C=O)/C=C\c1ccco1 | 2.8 |

C10H20O2Si (±1 kJ/mol):

| isomer | enthalpy above the lowest of these (kJ/mol) |
| --- | --- |
| C[Si](C)(C)[C@H]1CC[C@H](CC(=O)O)C1 | 0.0 |
| C[Si](C)(C)[C@H]1CC[C@@H](CC(=O)O)C1 | 0.7 |

C10H13NO2S (±1 kJ/mol):

| isomer | enthalpy above the lowest of these (kJ/mol) |
| --- | --- |
| Cc1ccc(C/N=C/S(C)(=O)=O)cc1 | 0.0 |
| Cc1ccc(C/N=C\S(C)(=O)=O)cc1 | 14.5 |

C11H19N (±2 kJ/mol):

| isomer | enthalpy above the lowest of these (kJ/mol) |
| --- | --- |
| C1CC[C@]23CCC[C@H]2CN[C@@H]3C1 | 0.0 |
| C1CC[C@]23CCN[C@H]2CC[C@@H]3C1 | 3.2 |
| C1C[C@H]2CC[C@@H]3CNCC[C@]23C1 | 11.7 |
| CC[C@]12CC[C@@H]3CCCC[C@@]31N2 | 52.6 |
| C1C[C@H]2CC[C@]23CCCN[C@@H]3C1 | 71.8 |
| C1CC[C@H]2N[C@H]2[C@@H]2CCC[C@H]2C1 | 104.8 |